## Electron affinities of radicals, computed (isolated molecules, 298.15 K, machine-learned potential, ±2 kJ/mol)

{"radical": "[CH2]C(=O)NCC(=O)COOC", "anion": "[CH2-]C(=O)NCC(=O)COOC", "electron_affinity_kj_per_mol": 185}
{"radical": "COOCC(=O)[CH]NC(C)=O", "anion": "COOCC(=O)[CH-]NC(C)=O", "electron_affinity_kj_per_mol": 199}
{"radical": "[O]CC1CCCSCC1", "anion": "[O-]CC1CCCSCC1", "electron_affinity_kj_per_mol": 200}
{"radical": "[CH2]C(=O)Nc1coc(C(=O)O)n1", "anion": "[CH2-]C(=O)Nc1coc(C(=O)O)n1", "electron_affinity_kj_per_mol": 209}
{"radical": "C#CC=CC(=O)[CH]CC", "anion": "C#CC=CC(=O)[CH-]CC", "electron_affinity_kj_per_mol": 211}
{"radical": "[CH2]C(=O)c1cc(S)cc(C=C)n1", "anion": "C=Cc1cc(S)cc(C([CH2-])=O)n1", "electron_affinity_kj_per_mol": 212}
{"radical": "CC(C)[CH]C(=O)CC(=O)OO", "anion": "CC(C)[CH-]C(=O)CC(=O)OO", "electron_affinity_kj_per_mol": 222}
{"radical": "CC(C)CC(=O)CC(=O)O[O]", "anion": "CC(C)CC(=O)CC(=O)O[O-]", "electron_affinity_kj_per_mol": 254}
{"radical": "C=Cc1cc([S])cc(C(C)=O)n1", "anion": "C=Cc1cc([S-])cc(C(C)=O)n1", "electron_affinity_kj_per_mol": 301}
{"radical": "COOCC(=O)C[N]C(C)=O", "anion": "COOCC(=O)C[N-]C(C)=O", "electron_affinity_kj_per_mol": 305}
{"radical": "CC(C)CC(=O)[CH]C(=O)OO", "anion": "CC(C)CC(=O)[CH-]C(=O)OO", "electron_affinity_kj_per_mol": 318}
{"radical": "NC(=O)C([O])(O)CCO", "anion": "NC(=O)C([O-])(O)CCO", "electron_affinity_kj_per_mol": 321}
{"radical": "C=CC1=NC(C#N)=C[N]1", "anion": "C=Cc1nc(C#N)c[n-]1", "electron_affinity_kj_per_mol": 326}
{"radical": "CC(=O)[N]c1coc(C(=O)O)n1", "anion": "CC(=O)[N-]c1coc(C(=O)O)n1", "electron_affinity_kj_per_mol": 327}
{"radical": "[C]#CC=CC(=O)CCC", "anion": "[C-]#CC=CC(=O)CCC", "electron_affinity_kj_per_mol": 359}
{"radical": "[NH]C(=O)C(O)(O)CCO", "anion": "[NH-]C(=O)C(O)(O)CCO", "electron_affinity_kj_per_mol": 380}
{"radical": "CC(=O)Nc1coc(C([O])=O)n1", "anion": "CC(=O)Nc1coc(C(=O)[O-])n1", "electron_affinity_kj_per_mol": 386}